## Computed deprotonation enthalpies (gas phase, 298.15 K, from a machine-learned potential, ±0.02 eV)

### OCCN=CCCl

ion formed	atom	deprotonation enthalpy (eV)
[O-]CCN=CCCl	O	15.827

### CC(=O)NC1CCN(F)CC1

ion formed	atom	deprotonation enthalpy (eV)
CC(=O)[N-]C1CCN(F)CC1	N	15.218
[CH2-]C(=O)NC1CCN(F)CC1	C	16.057

### CC#CC(N)C(=O)O

ion formed	atom	deprotonation enthalpy (eV)
CC#CC(N)C(=O)[O-]	O	14.640
CC#C[C-](N)C(=O)O	C	15.331

### C#CCNC(=O)CC(N)=O

ion formed	atom	deprotonation enthalpy (eV)
C#CC[N-]C(=O)CC(N)=O	N	14.836
C#CCNC(=O)CC([NH-])=O	N	15.002
C#CCNC(=O)[CH-]C(N)=O	C	15.013
[C-]#CCNC(=O)CC(N)=O	C	15.822